# Conformers, calculated (isolated molecules, atoms numbered as in the SMILES, hydrogens last, from a machine-learned potential, ±0.1 kcal/mol)

## C1CC(CC[C@@H]2CNCO[C@H]3CC[C@H]23)C1

{"conformer": "1", "shape": "C2-C3-C4-C5 174°; C3-C4-C5-C6 -176°; C4-C5-C6-C7 -158°", "relative_energy_kcal_per_mol": 0.00}
{"conformer": "2", "shape": "C2-C3-C4-C5 174°; C3-C4-C5-C6 -173°; C4-C5-C6-C7 -58°", "relative_energy_kcal_per_mol": 0.11}
{"conformer": "3", "shape": "C2-C3-C4-C5 -166°; C3-C4-C5-C6 -57°; C4-C5-C6-C7 -61°", "relative_energy_kcal_per_mol": 0.24}
{"conformer": "4", "shape": "C2-C3-C4-C5 66°; C3-C4-C5-C6 64°; C4-C5-C6-C7 -97°", "relative_energy_kcal_per_mol": 0.93}
{"conformer": "5", "shape": "C2-C3-C4-C5 -77°; C3-C4-C5-C6 73°; C4-C5-C6-C7 -159°", "relative_energy_kcal_per_mol": 1.17}

## N#C[C@@H](O)CO

{"conformer": "1", "shape": "C2-C3-O4-H8 77°; C2-C3-C5-O6 -67°; C3-C5-O6-H11 77°; hydrogen bond O4-H···O6 2.29 Å", "relative_energy_kcal_per_mol": 0.00}
{"conformer": "2", "shape": "C2-C3-O4-H8 -67°; C2-C3-C5-O6 177°; C3-C5-O6-H11 59°", "relative_energy_kcal_per_mol": 0.92}
{"conformer": "3", "shape": "C2-C3-O4-H8 75°; C2-C3-C5-O6 -68°; C3-C5-O6-H11 -179°", "relative_energy_kcal_per_mol": 1.48}
{"conformer": "4", "shape": "C2-C3-O4-H8 169°; C2-C3-C5-O6 -179°; C3-C5-O6-H11 167°; hydrogen bond O4-H···O6 2.24 Å", "relative_energy_kcal_per_mol": 1.69}
{"conformer": "5", "shape": "C2-C3-O4-H8 55°; C2-C3-C5-O6 59°; C3-C5-O6-H11 -71°", "relative_energy_kcal_per_mol": 2.21}

## N#Cc1nnc(Cl)c(CS[C@@H]2CSC[C@@H]3CC[C@@H]32)n1

{"conformer": "1", "shape": "C6-C8-C9-S10 -68°; C8-C9-S10-C11 -89°; C9-S10-C11-C12 -170°", "relative_energy_kcal_per_mol": 0.00}
{"conformer": "2", "shape": "C6-C8-C9-S10 -78°; C8-C9-S10-C11 -61°; C9-S10-C11-C12 -62°", "relative_energy_kcal_per_mol": 0.00}
{"conformer": "3", "shape": "C6-C8-C9-S10 103°; C8-C9-S10-C11 -73°; C9-S10-C11-C12 -73°", "relative_energy_kcal_per_mol": 1.53}
{"conformer": "4", "shape": "C6-C8-C9-S10 70°; C8-C9-S10-C11 77°; C9-S10-C11-C12 30°", "relative_energy_kcal_per_mol": 2.05}
{"conformer": "5", "shape": "C6-C8-C9-S10 -72°; C8-C9-S10-C11 -91°; C9-S10-C11-C12 61°", "relative_energy_kcal_per_mol": 2.12}

## N#Cc1nnc(Cl)c(CS[C@@H]2CSC[C@@H]3CC[C@H]32)n1

{"conformer": "1", "shape": "C6-C8-C9-S10 -73°; C8-C9-S10-C11 -74°; C9-S10-C11-C12 88°; S10 on C11 equatorial; C16 on C15 equatorial; C17 on C18 equatorial", "relative_energy_kcal_per_mol": 0.00}
{"conformer": "2", "shape": "C6-C8-C9-S10 102°; C8-C9-S10-C11 -73°; C9-S10-C11-C12 -74°; S10 on C11 equatorial; C16 on C15 equatorial; C17 on C18 equatorial", "relative_energy_kcal_per_mol": 0.77}
{"conformer": "3", "shape": "C6-C8-C9-S10 78°; C8-C9-S10-C11 -130°; C9-S10-C11-C12 -70°; S10 on C11 equatorial; C16 on C15 equatorial; C17 on C18 equatorial", "relative_energy_kcal_per_mol": 1.09}
{"conformer": "4", "shape": "C6-C8-C9-S10 -170°; C8-C9-S10-C11 -74°; C9-S10-C11-C12 -85°; S10 on C11 equatorial; C16 on C15 equatorial; C17 on C18 equatorial", "relative_energy_kcal_per_mol": 2.00}
{"conformer": "5", "shape": "C6-C8-C9-S10 83°; C8-C9-S10-C11 -168°; C9-S10-C11-C12 -170°; S10 on C11 equatorial; C16 on C15 equatorial; C17 on C18 equatorial", "relative_energy_kcal_per_mol": 2.02}

## N#Cc1nnc(Cl)c(CS[C@@H]2CSC[C@H]3CC[C@H]32)n1

{"conformer": "1", "shape": "C6-C8-C9-S10 -80°; C8-C9-S10-C11 -77°; C9-S10-C11-C12 -83°", "relative_energy_kcal_per_mol": 0.00}
{"conformer": "2", "shape": "C6-C8-C9-S10 78°; C8-C9-S10-C11 56°; C9-S10-C11-C12 -97°", "relative_energy_kcal_per_mol": 0.41}
{"conformer": "3", "shape": "C6-C8-C9-S10 -79°; C8-C9-S10-C11 -63°; C9-S10-C11-C12 -57°", "relative_energy_kcal_per_mol": 0.52}
{"conformer": "4", "shape": "C6-C8-C9-S10 79°; C8-C9-S10-C11 73°; C9-S10-C11-C12 -168°", "relative_energy_kcal_per_mol": 0.67}

## CN[C@@]12CC[C@@]3(C(=O)O)O[C@](C#N)(N(C)C)C[C@@]13CCN2

{"conformer": "1", "shape": "C1-N2-C3-C4 59°; C5-C6-C7-O8 120°; C6-C7-O9-H30 -5°; O10-C11-N14-C15 57°; hydrogen bond O9-H···N21 1.81 Å", "relative_energy_kcal_per_mol": 0.00}
{"conformer": "2", "shape": "C1-N2-C3-C4 72°; C5-C6-C7-O8 -26°; C6-C7-O9-H30 178°; O10-C11-N14-C15 55°", "relative_energy_kcal_per_mol": 1.64}
{"conformer": "3", "shape": "C1-N2-C3-C4 174°; C5-C6-C7-O8 153°; C6-C7-O9-H30 -178°; O10-C11-N14-C15 54°", "relative_energy_kcal_per_mol": 2.24}
{"conformer": "4", "shape": "C1-N2-C3-C4 63°; C5-C6-C7-O8 117°; C6-C7-O9-H30 178°; O10-C11-N14-C15 61°", "relative_energy_kcal_per_mol": 2.52}
{"conformer": "5", "shape": "C1-N2-C3-C4 63°; C5-C6-C7-O8 124°; C6-C7-O9-H30 -7°; O10-C11-N14-C15 54°; hydrogen bond O9-H···N21 1.81 Å", "relative_energy_kcal_per_mol": 3.14}